Computed reaction energies (isolated molecules, 298.15 K, machine-learned potential, ±0.7 kcal/mol)

| reaction | type | reaction enthalpy (kcal/mol) | Gibbs energy of reaction (kcal/mol) |
| --- | --- | --- | --- |
| O=P(O)(O)OC=CCC1CC1 + hydrogen ([H][H]) -> O=P(O)(O)OCCCC1CC1 | hydrogenation of the C=C bond | -29.7 | -20.6 |
| O=P(O)(O)OC=CCC1CC1 + water (O) -> O=P(O)(O)OCC(O)CC1CC1 | addition of water to the C=C bond | -14.5 | -1.4 |